Proton affinities of COC(=O)C1CCCCC1C(=O)OC (calculated, isolated molecules, 298.15 K, ±2 kJ/mol)

ion formed,atom,proton affinity (kJ/mol)
COC(=O)C1CCCCC1C(=[OH+])OC,O,903.5